## Heats of reaction (computed, gas phase, 298.15 K, ±2 kJ/mol)

reaction: heat of reaction (kJ/mol), Gibbs energy of reaction (kJ/mol), log10 K
- COCN=CCBr + [H][H] = COCNCCBr: -103.1, -62.9, 11.0
- COCN=CCBr + C = CBr + CC=NCOC: 10.4, 6.7, -1.2
- COCN=CCBr + C = C=NCOC + CCBr: 27.4, 21.8, -3.8
- COCN=CCBr + Cl = COCN=CCCl + Br: 10.2, 11.0, -1.9
- COCN=CCC#N + O = COCN=CCC(N)=O: -82.3, -33.1, 5.8
- COCN=CCC#N + [H][H] = COCNCCC#N: -102.4, -66.0, 11.6
- COCN=CCC#N + ClCl = N#CCC=NCOCCl + Cl: -130.6, -127.5, 22.3
- COCN=CCC#N + C = C#N + CCC=NCOC: 32.8, 30.9, -5.4